**Deprotonation enthalpies of CC(C)CC(=O)OCCO (computed, gas phase, 298.15 K, from a machine-learned potential, ±2 kJ/mol)**

ion formed,atom,deprotonation enthalpy (kJ/mol)
CC(C)[CH-]C(=O)OCCO,C,1505.4
CC(C)CC(=O)OCC[O-],O,1542.3